Computed positions (bohr), relaxed molecules. Atoms in the order of the SMILES, hydrogens last

C#CCSC(=O)CCC(=O)O:

atom x y z
C1 2.121 1.076 -7.845
C2 0.332 0.378 -6.623
C3 -1.825 -0.453 -5.137
S4 -2.548 1.648 -2.531
C5 -0.281 0.512 -0.338
O6 1.081 -1.264 -0.758
C7 -0.197 2.038 2.080
C8 1.164 0.620 4.161
C9 -0.286 -1.687 4.965
O10 -2.392 -2.217 4.291
O11 1.044 -3.115 6.597
H12 3.705 1.679 -8.918
H13 -1.479 -2.314 -4.332
H14 -3.528 -0.523 -6.288
H15 0.782 3.801 1.651
H16 -2.121 2.515 2.634
H17 1.414 1.816 5.821
H18 3.036 0.023 3.555
H19 -0.018 -4.537 7.018

Bonds of each atom but hydrogen, with their lengths:
C1: C2 2.276, H12 2.006
C2: C1 2.276, C3 2.748
C3: C2 2.748, S4 3.425, H13 2.057, H14 2.057
S4: C3 3.425, C5 3.352
C5: S4 3.352, O6 2.277, C7 2.860
O6: C5 2.277
C7: C5 2.860, C8 2.862, H15 2.062, H16 2.058
C8: C7 2.862, C9 2.841, H17 2.061, H18 2.056
C9: C8 2.841, O10 2.274, O11 2.544
O10: C9 2.274
O11: C9 2.544, H19 1.824

COC[C@@](N)(C#N)CCCO:

atom x y z
C1 -4.600 0.902 -4.312
O2 -3.499 -0.690 -2.476
C3 -0.973 -0.026 -1.987
C4 0.017 -1.824 0.031
N5 -1.573 -1.534 2.276
C6 -0.145 -4.444 -0.959
N7 -0.219 -6.519 -1.644
C8 2.815 -1.332 0.656
C9 3.649 1.393 1.153
C10 2.602 2.670 3.511
O11 0.055 3.425 3.290
H12 -3.600 0.744 -6.112
H13 -6.541 0.287 -4.560
H14 -4.574 2.873 -3.696
H15 -0.856 1.907 -1.269
H16 0.183 -0.190 -3.700
H17 -3.403 -1.796 1.771
H18 -1.133 -2.871 3.572
H19 3.289 -2.505 2.289
H20 3.922 -2.073 -0.918
H21 3.250 2.589 -0.478
H22 5.705 1.336 1.341
H23 3.682 4.384 3.866
H24 2.866 1.424 5.147
H25 -0.924 1.876 3.211

Bonds of each atom but hydrogen, with their lengths:
C1: O2 2.668, H12 2.065, H13 2.051, H14 2.065
O2: C1 2.668, C3 2.657
C3: O2 2.657, C4 2.878, H15 2.065, H16 2.073
C4: C3 2.878, N5 2.766, C6 2.805, C8 2.909
N5: C4 2.766, H17 1.916, H18 1.913
C6: C4 2.805, N7 2.186
N7: C6 2.186
C8: C4 2.909, C9 2.893, H19 2.066, H20 2.062
C9: C8 2.893, C10 2.879, H21 2.061, H22 2.065
C10: C9 2.879, O11 2.666, H23 2.057, H24 2.073
O11: C10 2.666, H25 1.834